Computed positions (bohr) and forces (hartree/bohr, ±0.00018), distorted molecules. Atoms in the order of the SMILES, hydrogens last

NCC/C(=N/O)c1ccc(Cl)cc1:

Energy above the relaxed shape: 0.0147 hartree

atom  x (bohr)  y (bohr)  z (bohr)  Fx (hartree/bohr)  Fy (hartree/bohr)  Fz (hartree/bohr)
N1    2.666     -5.012    0.565     -0.0079            0.0011             -0.0207
C2    3.828     -2.547    0.714     -0.0119            0.0014             0.0022
C3    2.739     -0.829    2.795     0.0029             0.0213             -0.0019
C4    -0.025    -0.183    2.420     -0.0166            -0.0293            0.0154
N5    -1.566    -1.104    4.103     0.0153             0.0031             0.0010
O6    -4.150    -0.639    3.714     0.0270             0.0212             -0.0519
C7    -0.813    1.042     0.077     -0.0235            -0.0098            -0.0049
C8    -2.775    0.103     -1.456    -0.0026            -0.0204            0.0107
C9    -3.392    1.233     -3.699    -0.0084            0.0214             -0.0219
C10   -2.146    3.503     -4.402    -0.0226            -0.0213            -0.0127
Cl11  -2.911    5.001     -7.257    0.0023             -0.0059            0.0112
C12   -0.329    4.461     -2.857    0.0216             0.0426             -0.0285
C13   0.312     3.210     -0.708    0.0526             0.0254             0.0408
H14   2.801     -5.899    2.191     0.0021             -0.0137            0.0231
H15   0.790     -4.902    0.166     0.0048             0.0022             0.0003
H16   3.545     -1.697    -1.135    0.0054             0.0056             -0.0001
H17   5.834     -2.819    1.064     0.0016             0.0028             -0.0021
H18   3.774     1.010     2.747     -0.0025            -0.0129            0.0030
H19   3.008     -1.697    4.651     -0.0021            0.0026             -0.0025
H20   -4.867    -1.178    5.198     -0.0167            -0.0167            0.0424
H21   -3.827    -1.594    -0.915    0.0068             0.0072             0.0002
H22   -4.917    0.494     -4.900    0.0103             0.0034             0.0070
H23   0.740     6.194     -3.442    -0.0143            -0.0185            0.0080
H24   1.886     4.053     0.498     -0.0234            -0.0125            -0.0179

Bond to hydrogen, length, relaxed length, force on H away from its neighbour:
N1–H14 1.857 1.913 0.0269
N1–H15 1.921 1.912 -0.0046
C2–H16 2.055 2.061 0.0017
C2–H17 2.054 2.059 0.0008
C3–H18 2.111 2.067 -0.0125
C3–H19 2.067 2.059 -0.0036
O6–H20 1.734 1.814 0.0484
C8–H21 2.069 2.039 -0.0093
C9–H22 2.077 2.040 -0.0128
C12–H23 2.119 2.040 -0.0246
C13–H24 2.155 2.042 -0.0320

O=C(F)Cc1ccco1:

Energy above the relaxed shape: 0.2016 hartree

atom  x (bohr)  y (bohr)  z (bohr)  Fx (hartree/bohr)  Fy (hartree/bohr)  Fz (hartree/bohr)
O1    3.230     -1.211    -3.548    0.0255             0.0493             -0.1337
C2    3.468     -2.735    -2.087    -0.0287            -0.0187            0.1549
F3    4.746     -4.970    -1.922    -0.0095            0.0245             -0.0170
C4    1.893     -2.041    0.367     0.0537             -0.1599            0.0799
C5    0.178     -0.112    0.384     -0.0486            -0.0040            0.0831
C6    -0.660    1.392     -1.162    -0.0698            0.2037             -0.1861
C7    -2.516    3.103     0.239     -0.0295            0.0880             -0.1217
C8    -2.933    2.353     2.576     0.0489             0.0022             -0.0960
O9    -1.259    0.571     2.485     0.0780             -0.1687            0.1499
H10   2.818     -1.727    2.388     0.0026             -0.0209            -0.0452
H11   0.940     -4.245    0.605     0.0137             0.0607             0.0040
H12   -0.056    2.083     -3.355    -0.0177            -0.0314            0.0696
H13   -3.368    4.818     -0.760    0.0092             -0.0285            0.0137
H14   -4.389    2.469     3.813     -0.0278            0.0037             0.0445

Bond to hydrogen, length, relaxed length, force on H away from its neighbour:
C4–H10 2.245 2.063 -0.0425
C4–H11 2.413 2.064 -0.0605
C6–H12 2.377 2.027 -0.0778
C7–H13 2.160 2.032 -0.0326
C8–H14 1.914 2.029 0.0501

C=C([SiH3])/C=C\C:

Energy above the relaxed shape: 0.0132 hartree

atom  x (bohr)  y (bohr)  z (bohr)  Fx (hartree/bohr)  Fy (hartree/bohr)  Fz (hartree/bohr)
C1    1.801     -1.000    -2.444    -0.0001            0.0002             0.0001
C2    1.496     0.511     -0.430    0.0000             -0.0001            0.0001
Si3   4.128     0.912     1.879     -0.0001            -0.0002            -0.0001
C4    -0.873    1.912     0.019     -0.0004            0.0006             0.0002
C5    -3.207    0.933     0.113     0.0019             0.0010             0.0017
C6    -3.917    -1.786    -0.174    0.0562             0.0163             0.0990
H7    3.542     -2.025    -2.760    0.0002             -0.0001            0.0000
H8    0.323     -1.216    -3.845    0.0000             -0.0001            -0.0001
H9    3.376     -0.029    4.398     0.0001             0.0001             -0.0001
H10   6.354     -0.508    0.977     0.0000             0.0001             0.0001
H11   4.779     3.615     2.135     -0.0001            0.0000             0.0000
H12   -0.670    3.919     0.391     0.0000             -0.0002            -0.0002
H13   -4.745    2.233     0.487     0.0000             0.0000             0.0000
H14   -2.269    -3.013    -0.159    0.0008             0.0004             0.0019
H15   -4.811    -2.063    -1.730    -0.0598            -0.0182            -0.1045
H16   -5.180    -2.354    1.351     0.0013             0.0002             0.0019

Bond to hydrogen, length, relaxed length, force on H away from its neighbour:
C1–H7 2.045 2.045 0.0002
C1–H8 2.048 2.048 0.0001
Si3–H9 2.792 2.792 -0.0002
Si3–H10 2.790 2.790 -0.0001
Si3–H11 2.792 2.792 0.0000
C4–H12 2.051 2.051 -0.0002
C5–H13 2.048 2.048 0.0000
C6–H14 2.055 2.055 0.0004
C6–H15 1.816 2.063 0.1218
C6–H16 2.060 2.060 0.0006

C[S@@](=O)[C@H]1C[C@@H]1/C=C\Oc1ccccc1:

Energy above the relaxed shape: 0.0314 hartree

atom  x (bohr)  y (bohr)  z (bohr)  Fx (hartree/bohr)  Fy (hartree/bohr)  Fz (hartree/bohr)
C1    -4.767    4.252     -0.505    0.0003             0.0006             -0.0001
S2    -7.275    2.146     0.376     -0.0006            -0.0004            0.0012
O3    -7.531    0.288     -1.709    0.0000             0.0001             -0.0006
C4    -5.555    0.576     2.826     -0.0010            0.0012             -0.0012
C5    -5.997    -2.196    3.143     -0.0001            -0.0008            -0.0010
C6    -3.552    -1.286    2.023     0.0021             0.0009             0.0012
C7    -1.174    -1.397    3.465     -0.0065            -0.0081            0.0183
C8    1.074     -0.817    2.491     -0.0031            -0.0569            0.1507
O9    1.243     -0.033    0.359     0.0408             0.0742             -0.2161
C10   3.511     -0.304    -1.177    -0.0151            -0.0091            0.0308
C11   5.110     -2.320    -0.651    0.0001             0.0015             -0.0022
C12   7.337     -2.579    -2.032    -0.0009            -0.0007            -0.0001
C13   7.945     -0.866    -3.924    -0.0008            0.0007             0.0005
C14   6.308     1.128     -4.445    0.0012             -0.0026            0.0002
C15   4.092     1.418     -3.075    -0.0144            0.0029             0.0079
H16   -4.357    5.506     1.076     0.0000             -0.0002            0.0000
H17   -5.429    5.340     -2.117    -0.0001            0.0000             -0.0001
H18   -3.114    3.132     -1.003    -0.0001            -0.0002            0.0000
H19   -5.229    1.733     4.481     0.0001             0.0000             -0.0002
H20   -7.308    -3.069    1.842     0.0000             0.0002             0.0002
H21   -5.982    -2.931    5.048     0.0002             0.0000             0.0000
H22   -3.396    -1.516    -0.003    -0.0008            -0.0003            -0.0006
H23   -1.234    -1.923    5.441     -0.0012            0.0004             -0.0002
H24   2.819     -0.896    3.552     0.0006             -0.0044            0.0106
H25   4.615     -3.689    0.777     -0.0003            0.0001             0.0010
H26   8.585     -4.144    -1.628    -0.0001            -0.0001            -0.0001
H27   9.674     -1.083    -4.987    -0.0001            0.0002             -0.0001
H28   6.763     2.468     -5.917    -0.0007            0.0000             0.0004
H29   2.805     2.959     -3.442    0.0004             0.0007             -0.0005

Bond to hydrogen, length, relaxed length, force on H away from its neighbour:
C1–H16 2.059 2.059 -0.0001
C1–H17 2.054 2.054 0.0001
C1–H18 2.058 2.058 0.0000
C4–H19 2.045 2.045 -0.0001
C5–H20 2.043 2.043 -0.0002
C5–H21 2.042 2.042 0.0000
C6–H22 2.045 2.045 0.0006
C7–H23 2.046 2.046 -0.0003
C8–H24 2.044 2.044 0.0062
C11–H25 2.039 2.039 0.0007
C12–H26 2.042 2.042 0.0000
C13–H27 2.041 2.041 -0.0001
C14–H28 2.042 2.042 -0.0004
C15–H29 2.041 2.041 0.0004